# Bond lengths and angles, computed (gas phase, atoms numbered as in the SMILES, hydrogens last)

## CSCC(=O)C[C@H](O)[S@@](C)=O

bond	length (Å)
C1-S2	1.803
S2-C3	1.811
C3-C4	1.507
C4=O5	1.213
C4-C6	1.512
C6-C7	1.509
C7-O8	1.393
C7-S9	1.849
S9-C10	1.794
S9=O11	1.495

angle	value (degrees)
C1-S2-C3	99.6
S2-C3-C4	108.4
C3-C4-O5	121.0
C3-C4-C6	116.9
O5-C4-C6	122.1
C4-C6-C7	113.0
C6-C7-O8	109.8
C6-C7-S9	115.1
O8-C7-S9	106.9
C7-S9-C10	98.3
C7-S9-O11	100.2
C10-S9-O11	105.6

## C=CC[C@H](O)[C@H](O)c1cccs1

bond	length (Å)
C1=C2	1.332
C2-C3	1.497
C3-C4	1.518
C4-O5	1.415
C4-C6	1.526
C6-O7	1.431
C6-C8	1.495
C8:C9	1.370
C9:C10	1.421
C10:C11	1.366
C11:S12	1.711
S12:C8	1.723

angle	value (degrees)
C1-C2-C3	124.4
C2-C3-C4	112.6
C3-C4-O5	107.7
C3-C4-C6	113.3
O5-C4-C6	110.1
C4-C6-O7	104.4
C4-C6-C8	114.9
O7-C6-C8	112.1
C6-C8-C9	125.8
C6-C8-S12	123.4
C9-C8-S12	110.8
C8-C9-C10	113.2
C9-C10-C11	111.9
C10-C11-S12	112.1

## COCc1cccc(C2CCC2)c1

bond	length (Å)
C1-O2	1.412
O2-C3	1.413
C3-C4	1.509
C4:C5	1.392
C5:C6	1.391
C6:C7	1.389
C7:C8	1.396
C8-C9	1.497
C9-C10	1.550
C10-C11	1.544
C11-C12	1.544
C8:C13	1.394
C13:C4	1.393
C12-C9	1.550

angle	value (degrees)
C1-O2-C3	111.9
O2-C3-C4	113.2
C3-C4-C5	121.0
C3-C4-C13	119.7
C5-C4-C13	119.3
C4-C5-C6	120.1
C5-C6-C7	120.0
C6-C7-C8	120.8
C7-C8-C9	120.7
C7-C8-C13	118.4
C9-C8-C13	120.9
C8-C9-C10	120.0
C8-C9-C12	119.8
C10-C9-C12	87.5

## FC(F)[C@@H]1C=C[C@H](c2ccc(Cl)cc2)C=C1

bond	length (Å)
F1-C2	1.359
C2-F3	1.359
C2-C4	1.517
C4-C5	1.500
C5=C6	1.333
C6-C7	1.502
C7-C8	1.518
C8:C9	1.395
C9:C10	1.388
C10:C11	1.390
C11-Cl12	1.732
C11:C13	1.386
C13:C14	1.392
C7-C15	1.502
C15=C16	1.333
C16-C4	1.500
C14:C8	1.391

angle	value (degrees)
F1-C2-F3	106.7
F1-C2-C4	110.1
F3-C2-C4	110.1
C2-C4-C5	110.1
C2-C4-C16	110.1
C5-C4-C16	112.7
C4-C5-C6	123.5
C5-C6-C7	124.3
C6-C7-C8	111.0
C6-C7-C15	111.8
C8-C7-C15	110.9
C7-C8-C9	120.3
C7-C8-C14	121.0
C9-C8-C14	118.7

## FC(F)[C@@H]1C=C[C@@H](c2ccc(Cl)cc2)C=C1

bond	length (Å)
F1-C2	1.360
C2-F3	1.360
C2-C4	1.517
C4-C5	1.500
C5=C6	1.333
C6-C7	1.502
C7-C8	1.518
C8:C9	1.395
C9:C10	1.387
C10:C11	1.390
C11-Cl12	1.732
C11:C13	1.386
C13:C14	1.392
C7-C15	1.502
C15=C16	1.333
C16-C4	1.500
C14:C8	1.391

angle	value (degrees)
F1-C2-F3	106.7
F1-C2-C4	110.1
F3-C2-C4	110.1
C2-C4-C5	109.9
C2-C4-C16	109.9
C5-C4-C16	112.7
C4-C5-C6	123.5
C5-C6-C7	124.2
C6-C7-C8	110.7
C6-C7-C15	111.8
C8-C7-C15	110.6
C7-C8-C9	120.0
C7-C8-C14	121.2
C9-C8-C14	118.8

## CS(=O)(=O)[C@]12CCCCCC[C@H]1C[C@@H]1CC[C@@H](Cl)[C@H]1C2

bond	length (Å)
C1-S2	1.774
S2=O3	1.438
S2=O4	1.439
S2-C5	1.834
C5-C6	1.547
C6-C7	1.535
C7-C8	1.535
C8-C9	1.532
C9-C10	1.528
C10-C11	1.527
C11-C12	1.543
C12-C13	1.540
C13-C14	1.515
C14-C15	1.528
C15-C16	1.552
C16-C17	1.538
C17-Cl18	1.808
C17-C19	1.521
C19-C20	1.514
C12-C5	1.557
C19-C14	1.521
C20-C5	1.546

angle	value (degrees)
C1-S2-O3	106.9
C1-S2-O4	106.0
C1-S2-C5	106.6
O3-S2-O4	118.4
O3-S2-C5	108.4
O4-S2-C5	109.9
S2-C5-C6	107.9
S2-C5-C12	105.8
S2-C5-C20	109.9
C6-C5-C12	114.1
C6-C5-C20	106.4
C12-C5-C20	112.7
C5-C6-C7	121.2
C6-C7-C8	117.4